**Calculated geometry (isolated molecules, Å, at the energy minimum)**

**C=C[C@H]1C[C@H](S)OC1=O, C6H8O2S**

Rotational constants (GHz): 2.282, 1.010, 0.788

17
C=C[C@H]1C[C@H](S)OC1=O C6H8O2S
H -1.0930 0.6742 -0.8937
H -0.8114 -3.3268 -1.4708
O 1.5435 0.8555 -1.9874
C -0.7395 -2.4471 -0.8490
O 1.4621 1.3799 0.1898
S -0.5787 2.5613 1.4863
C -0.2803 0.0025 -0.5950
H -0.1811 -1.1839 -2.4274
H 0.3476 -0.9646 1.2252
H 0.3708 3.4899 1.6424
H -0.9618 -2.5674 0.2025
C -0.2233 -0.0868 0.9228
C -0.3950 -1.2717 -1.3694
C 0.5673 1.1694 1.2823
H 1.1781 1.0682 2.1721
C 0.9927 0.7653 -0.9338
H -1.1981 -0.1179 1.4031

**C=C[C@H]1C[C@@H](S)OC1=O, C6H8O2S**

Rotational constants (GHz): 2.255, 0.963, 0.728

17
C=C[C@H]1C[C@@H](S)OC1=O C6H8O2S
H -0.0570 2.0175 3.1042
H -0.3330 0.2509 2.6541
C 0.0206 1.2320 2.3677
C -0.0837 -0.8521 0.2213
C 0.5319 1.4758 1.1635
H 0.4258 -1.6128 0.8058
O -0.3216 -0.0549 -1.9865
C -0.2578 -1.2771 -1.2326
S -1.7502 -2.2496 -1.4333
H -1.5043 -2.6445 -2.6871
O 0.2824 2.0840 -1.6998
H 0.5957 -1.8456 -1.5977
H -1.0626 -0.6625 0.6652
C 0.6811 0.4543 0.0813
H 1.7480 0.2424 -0.0609
H 0.8765 2.4693 0.9056
C 0.2085 0.9728 -1.2708